One bond to hydrogen stretched or pressed, calculated positions (Å) and forces (eV/Å, ±0.009). Atoms in the order of the SMILES, hydrogens last

molecule                       bond    relaxed length (Å)  length (Å)  force on H, away from its neighbour (eV/Å)  energy above the relaxed shape (eV)
NC(=O)C[C@H](CO)OC(F)(F)F      C6–H18  1.095               1.314       -3.746                                      0.507
CC(C)(C)/C=C/OCCC#N            C4–H19  1.090               1.308       -3.930                                      0.525
C#C[C@H](C=C)C[C@H](C=C)P(C)C  C3–H14  1.093               0.961       6.251                                       0.360

## NC(=O)C[C@H](CO)OC(F)(F)F

Positions:
N1 -0.272 2.594 1.193
C2 -1.010 1.537 0.790
O3 -2.124 1.672 0.306
C4 -0.367 0.180 0.982
C5 0.087 -0.472 -0.321
C6 -1.026 -0.894 -1.273
O7 -1.581 0.193 -1.964
O8 0.766 -1.695 0.063
C9 2.088 -1.695 -0.112
F10 2.442 -1.531 -1.391
F11 2.697 -0.711 0.574
F12 2.571 -2.848 0.308
H13 0.638 2.483 1.595
H14 -0.650 3.516 1.068
H15 -1.104 -0.470 1.454
H16 0.495 0.253 1.643
H17 0.779 0.175 -0.862
H18 -1.929 -1.574 -0.603
H19 -0.587 -1.558 -2.016
H20 -2.065 0.732 -1.324

Forces:
N1 -0.026 -0.014 -0.010
C2 0.026 0.026 0.013
O3 -0.012 0.008 -0.023
C4 0.023 0.000 0.028
C5 -0.191 -0.150 0.163
C6 -2.302 -1.403 1.480
O7 0.050 -0.338 0.173
O8 -0.030 0.021 -0.022
C9 0.024 0.010 -0.005
F10 0.000 0.005 -0.007
F11 -0.005 -0.001 -0.004
F12 -0.006 -0.001 0.010
H13 0.000 0.005 0.003
H14 0.005 -0.009 0.002
H15 0.009 -0.002 -0.028
H16 0.007 0.009 -0.005
H17 -0.029 -0.009 -0.029
H18 2.630 1.888 -1.886
H19 -0.174 -0.091 0.097
H20 -0.002 0.046 0.048

## CC(C)(C)/C=C/OCCC#N

Positions:
C1 2.261 -1.594 0.422
C2 0.763 -1.522 0.695
C3 0.526 -1.532 2.207
C4 0.080 -2.748 0.079
C5 0.126 -0.281 0.120
C6 0.776 0.669 -0.554
O7 0.248 1.807 -1.088
C8 -1.134 2.000 -0.890
C9 -1.475 3.323 -1.556
C10 -2.899 3.623 -1.418
N11 -4.028 3.831 -1.291
H12 2.470 -1.609 -0.649
H13 2.787 -0.749 0.867
H14 2.669 -2.507 0.855
H15 -0.540 -1.487 2.434
H16 1.010 -0.677 2.681
H17 0.927 -2.445 2.651
H18 0.477 -3.665 0.514
H19 0.274 -2.784 -1.214
H20 -0.995 -2.724 0.261
H21 -0.940 -0.192 0.292
H22 1.836 0.628 -0.752
H23 -1.367 2.037 0.177
H24 -1.705 1.184 -1.341
H25 -0.895 4.126 -1.102
H26 -1.218 3.282 -2.613

Forces:
C1 0.022 0.012 0.010
C2 0.055 0.005 -0.273
C3 -0.040 -0.038 0.026
C4 0.560 -0.002 -3.277
C5 -0.013 0.018 0.030
C6 0.016 -0.026 0.015
O7 -0.011 0.022 -0.004
C8 -0.017 -0.009 -0.041
C9 0.006 0.026 0.020
C10 0.019 -0.010 -0.002
N11 -0.005 0.003 0.000
H12 -0.013 -0.003 0.009
H13 -0.001 0.002 0.004
H14 -0.003 -0.005 -0.002
H15 0.007 0.005 0.006
H16 -0.011 -0.031 -0.036
H17 0.003 -0.002 0.007
H18 0.051 -0.035 -0.181
H19 -0.601 0.084 3.883
H20 -0.018 0.001 -0.200
H21 0.000 -0.004 -0.004
H22 0.000 0.000 -0.004
H23 -0.003 -0.005 0.021
H24 0.015 0.012 0.010
H25 -0.010 -0.014 -0.010
H26 -0.003 -0.006 -0.007

## C#C[C@H](C=C)C[C@H](C=C)P(C)C

Positions:
C1 3.494 0.915 0.101
C2 2.432 1.055 -0.453
C3 1.128 1.245 -1.096
C4 1.057 2.593 -1.760
C5 0.751 2.768 -3.043
C6 -0.007 1.089 -0.067
C7 -0.031 -0.288 0.600
C8 -0.250 -1.376 -0.397
C9 0.482 -2.487 -0.490
P10 -1.268 -0.269 1.999
C11 -1.012 -1.953 2.679
C12 -2.852 -0.554 1.109
H13 4.435 0.793 0.578
H14 1.028 0.566 -1.769
H15 1.252 3.448 -1.122
H16 0.563 1.924 -3.693
H17 0.685 3.756 -3.475
H18 0.094 1.864 0.696
H19 -0.952 1.267 -0.588
H20 0.931 -0.448 1.098
H21 -1.080 -1.236 -1.085
H22 1.327 -2.658 0.165
H23 0.262 -3.246 -1.227
H24 -1.066 -2.722 1.907
H25 -0.040 -2.006 3.167
H26 -1.777 -2.144 3.431
H27 -3.075 0.291 0.457
H28 -2.846 -1.472 0.521
H29 -3.650 -0.618 1.849

Forces:
C1 -0.060 0.009 -0.031
C2 0.134 0.051 0.135
C3 0.643 4.170 4.140
C4 0.001 0.115 0.078
C5 0.007 -0.034 0.012
C6 -0.022 0.084 0.110
C7 0.023 0.000 -0.031
C8 -0.015 0.019 -0.003
C9 0.024 -0.006 0.004
P10 0.003 -0.010 0.010
C11 -0.030 0.009 -0.015
C12 0.004 0.002 -0.003
H13 0.005 -0.004 -0.003
H14 -0.696 -4.400 -4.385
H15 -0.001 0.019 -0.004
H16 -0.007 -0.002 -0.015
H17 0.003 -0.002 -0.002
H18 -0.020 -0.016 -0.012
H19 0.001 -0.001 -0.007
H20 -0.009 0.000 0.003
H21 0.005 -0.002 0.010
H22 -0.011 0.004 -0.002
H23 -0.002 -0.003 -0.005
H24 0.002 -0.002 -0.003
H25 0.022 0.003 0.013
H26 0.003 -0.003 0.001
H27 0.003 -0.006 0.002
H28 -0.005 0.005 0.006
H29 -0.002 0.000 -0.002